# Calculated proton affinities (isolated molecules, 298.15 K, ±1.9 kJ/mol)

## C#Cc1ccc(N)nc1

ion formed: atom | proton affinity (kJ/mol)
- C#Cc1ccc(N)[nH+]c1: N | 936
- C#Cc1ccc([NH3+])nc1: N | 862

## CPOC(F)(F)F

- C[PH2+]OC(F)(F)F: P | 833
- CP[OH+]C(F)(F)F: O | 697